Reaction enthalpies from bond strengths, computed (isolated molecules, 298.15 K, bond dissociation enthalpies in kJ/mol, ±2 kJ/mol)

C=CCC(C)C#N + OO -> O + CC(C#N)CC=CO
Broken: H-C in C=CCC(C)C#N 465.1, O-O in OO 209.5
Formed: H-O in O 496.4, C-O in CC(C#N)CC=CO 457.8
ΔH = 674.6 - 954.2 = -279.6 kJ/mol

N#CC(O)CC(N)=O + Cl -> NC(=O)CC(O)Cl + C#N
Broken: C-C in N#CC(O)CC(N)=O 468.5, Cl-H in Cl 431.1
Formed: C-Cl in NC(=O)CC(O)Cl 349.1, C-H in C#N 528.3
ΔH = 899.6 - 877.4 = 22.2 kJ/mol

O=COC(F)(F)F + F -> FF + O=COC(F)F
Broken: F-C in O=COC(F)(F)F 531.6, F-H in F 570.3
Formed: F-F in FF 160.4, C-H in O=COC(F)F 442.7
ΔH = 1101.9 - 603.1 = 498.8 kJ/mol

CSc1cnc(C)nc1 + [H][H] -> Cc1ncccn1 + CS
Broken: C-S in CSc1cnc(C)nc1 365.0, H-H in [H][H] 435.4
Formed: C-H in Cc1ncccn1 479.4, S-H in CS 360.3
ΔH = 800.4 - 839.7 = -39.3 kJ/mol